**Enthalpies of homolysis of Clc1ccc(C2C=C(c3ccco3)C2)cc1 (computed, gas phase, 298.15 K, machine-learned potential, ±0.6 kcal/mol)**

bond	radicals formed	enthalpy of homolysis (kcal/mol)
C-H	Clc1ccc([C]2C=C(c3ccco3)C2)cc1 + hydrogen atom, [H]	76.6
C-C	Clc1cc[c]cc1 + [CH]1C=C(c2ccco2)C1	89.8
C-H	Clc1ccc(C2[CH]C(c3ccco3)=C2)cc1 + hydrogen atom, [H]	92.6
C-Cl	chlorine atom, [Cl] + [c]1ccc(C2C=C(c3ccco3)C2)cc1	97.2
C-H	Clc1c[c]c(C2C=C(c3ccco3)C2)cc1 + hydrogen atom, [H]	112.8
C-H	Clc1ccc(C2[C]=C(c3ccco3)C2)cc1 + hydrogen atom, [H]	113.0
C-H	Clc1[c]cc(C2C=C(c3ccco3)C2)cc1 + hydrogen atom, [H]	114.1
C-H	Clc1ccc(C2C=C(c3cc[c]o3)C2)cc1 + hydrogen atom, [H]	119.8
C-H	Clc1ccc(C2C=C(c3c[c]co3)C2)cc1 + hydrogen atom, [H]	120.0
C-H	Clc1ccc(C2C=C(c3[c]cco3)C2)cc1 + hydrogen atom, [H]	120.2
C-C	Clc1ccc(C2C=[C]C2)cc1 + [c]1ccco1	129.7